Distorted molecules, calculated positions (Å) and forces (kcal/mol/Å, ±0.2). Atoms in the order of the SMILES, hydrogens last

N/C=N\OC(=O)Cc1ccc(C(F)(F)F)cc1

Energy above the relaxed shape: 63.4 kcal/mol

atom,x (Å),y (Å),z (Å),Fx (kcal/mol/Å),Fy (kcal/mol/Å),Fz (kcal/mol/Å)
N1,3.767,0.157,-2.153,10.0,-15.2,-86.5
C2,2.606,0.948,-2.136,121.5,-88.9,-83.1
N3,2.000,1.232,-1.139,-82.7,52.7,144.7
O4,2.694,0.731,0.092,-1.7,-13.7,-30.1
C5,2.053,0.906,1.305,127.9,-11.5,18.2
O6,2.762,0.533,2.286,-80.8,24.8,-70.0
C7,0.863,1.695,1.186,-97.5,-132.4,181.2
C8,-0.353,0.680,0.929,21.2,3.7,-19.2
C9,-1.083,0.900,-0.219,-46.7,2.0,-21.7
C10,-2.227,0.005,-0.544,77.9,45.6,26.2
C11,-2.395,-1.105,0.291,-52.5,16.3,-76.1
C12,-3.490,-2.100,-0.078,74.4,35.4,2.1
F13,-4.393,-1.540,-0.787,-45.6,27.1,-54.8
F14,-4.082,-2.556,0.949,-28.3,-40.9,68.6
F15,-2.944,-3.103,-0.753,1.0,-20.8,-13.2
C16,-1.613,-1.326,1.354,14.1,-36.1,61.7
C17,-0.635,-0.475,1.709,80.5,66.6,37.5
H18,4.039,-0.343,-3.091,-22.9,39.1,60.8
H19,4.074,-0.368,-1.364,-7.4,1.8,14.5
H20,2.301,1.266,-3.112,-12.0,7.7,-3.2
H21,0.599,1.960,2.284,15.9,7.2,-39.2
H22,0.781,2.442,0.586,3.6,101.7,-88.2
H23,-0.847,1.854,-0.814,-13.9,-42.2,15.2
H24,-2.738,0.320,-1.436,-15.1,-15.6,0.6
H25,-1.753,-2.154,2.046,-7.9,-2.8,-10.8
H26,0.041,-0.545,2.645,-32.9,-11.6,-35.0

CC(=O)O/C=C\C=N/CCl

Energy above the relaxed shape: 169.2 kcal/mol

atom,x (Å),y (Å),z (Å),Fx (kcal/mol/Å),Fy (kcal/mol/Å),Fz (kcal/mol/Å)
C1,-2.883,-0.865,2.067,199.6,107.8,203.3
C2,-2.032,0.337,1.517,-62.9,54.5,-27.1
O3,-2.475,1.543,1.530,58.4,-111.4,3.2
O4,-0.940,-0.137,0.743,-55.2,55.6,32.1
C5,-0.280,0.932,0.013,-324.5,133.8,277.8
C6,0.638,0.577,-0.591,346.1,-17.5,-261.1
C7,1.206,-0.755,-0.921,-371.5,59.0,279.1
N8,2.038,-1.165,-1.527,325.1,-83.3,-279.0
C9,2.767,-0.123,-2.408,-103.6,79.9,149.4
Cl10,3.999,0.804,-1.159,-33.3,-16.1,-33.7
H11,-2.029,-1.512,2.855,-59.8,37.5,-59.5
H12,-3.149,-1.389,1.375,-63.9,-142.1,-179.7
H13,-3.646,-0.604,2.709,-34.3,24.6,24.5
H14,-0.676,2.090,0.465,27.3,-87.5,-44.7
H15,1.174,1.533,-1.055,-16.0,-52.4,17.2
H16,0.476,-1.659,-0.329,45.7,55.9,-29.6
H17,2.100,0.658,-2.926,15.6,-25.0,31.4
H18,3.406,-0.383,-3.055,107.3,-73.5,-103.5